Enthalpies of homolysis of FCCCCCC1CC1, calculated (isolated molecules, 298.15 K, from a machine-learned potential, ±2 kJ/mol)

bond	radicals formed	enthalpy of homolysis (kJ/mol)
C-F	fluorine atom, [F] + [CH2]CCCCC1CC1	474
C-C	[CH2]F + [CH2]CCCC1CC1	385
C-C	[CH2]CF + [CH2]CCC1CC1	377
C-C	[CH2]CCF + [CH2]CC1CC1	373
C-C	[CH2]CCCF + [CH2]C1CC1	361
C-C	[CH2]CCCCF + [CH]1CC1	411
C-H	F[CH]CCCCC1CC1 + hydrogen atom, [H]	417
C-H	FC[CH]CCCC1CC1 + hydrogen atom, [H]	418
C-H	FCC[CH]CCC1CC1 + hydrogen atom, [H]	415
C-H	FCCC[CH]CC1CC1 + hydrogen atom, [H]	416
C-H	FCCCC[CH]C1CC1 + hydrogen atom, [H]	407
C-H	FCCCCC[C]1CC1 + hydrogen atom, [H]	444
C-H	FCCCCCC1[CH]C1 + hydrogen atom, [H]	455